Bonds broken and formed (calculated, isolated molecules, 298.15 K, bond dissociation enthalpies in kcal/mol, machine-learned potential, ±0.6 kcal/mol):

CS(=O)(=O)c1cc([N+](=O)[O-])ccn1 + chloromethane, CCl -> methane, C + CS(=O)(=O)c1nccc([N+](=O)[O-])c1Cl
Broken: H-C in CS(=O)(=O)c1cc([N+](=O)[O-])ccn1 119.0, C-Cl in chloromethane, CCl 83.6
Formed: H-C in methane, C 104.7, C-Cl in CS(=O)(=O)c1nccc([N+](=O)[O-])c1Cl 91.8
ΔH = 202.6 - 196.5 = 6.1 kcal/mol

OC(O)Cc1ccc(C(F)(F)F)cc1 + methane, C -> CC(F)(F)F + OC(O)Cc1ccccc1
Broken: C-C in OC(O)Cc1ccc(C(F)(F)F)cc1 110.7, C-H in methane, C 104.7
Formed: C-C in CC(F)(F)F 102.9, C-H in OC(O)Cc1ccccc1 112.8
ΔH = 215.4 - 215.7 = -0.3 kcal/mol

CC(O)O + hydrogen sulfide, S -> CC(O)S + water, O
Broken: C-O in CC(O)O 100.1, S-H in hydrogen sulfide, S 90.9
Formed: C-S in CC(O)S 72.7, O-H in water, O 118.6
ΔH = 191.0 - 191.3 = -0.3 kcal/mol